**Computed interaction energies (gas phase, molecules kept rigid in the shapes that they have in contact, zero with the same shapes far apart, ±0.4 kJ/mol)**

CNC (dimethylamine) and C=C (ethylene), N···C:

{"distance_angstrom": 3.10, "energy_kj_per_mol": -3.1}
{"distance_angstrom": 3.30, "energy_kj_per_mol": -8.6}
{"distance_angstrom": 3.50, "energy_kj_per_mol": -9.9}
{"distance_angstrom": 3.70, "energy_kj_per_mol": -9.3}
{"distance_angstrom": 3.90, "energy_kj_per_mol": -8.0}
{"distance_angstrom": 4.20, "energy_kj_per_mol": -5.9}
{"distance_angstrom": 4.50, "energy_kj_per_mol": -4.2}
{"distance_angstrom": 5.00, "energy_kj_per_mol": -2.4}
{"distance_angstrom": 5.50, "energy_kj_per_mol": -1.4}
{"distance_angstrom": 6.50, "energy_kj_per_mol": -0.6}
{"distance_angstrom": 7.50, "energy_kj_per_mol": -0.3}
{"distance_angstrom": 9.50, "energy_kj_per_mol": -0.1}

C=C[SiH2]OCCl and CNC (dimethylamine), Si···N:

{"distance_angstrom": 3.13, "energy_kj_per_mol": -18.8}
{"distance_angstrom": 3.33, "energy_kj_per_mol": -25.9}
{"distance_angstrom": 3.53, "energy_kj_per_mol": -27.7}
{"distance_angstrom": 3.73, "energy_kj_per_mol": -26.6}
{"distance_angstrom": 3.93, "energy_kj_per_mol": -24.1}
{"distance_angstrom": 4.23, "energy_kj_per_mol": -19.3}
{"distance_angstrom": 4.53, "energy_kj_per_mol": -14.9}
{"distance_angstrom": 5.03, "energy_kj_per_mol": -9.1}
{"distance_angstrom": 5.53, "energy_kj_per_mol": -5.4}
{"distance_angstrom": 6.53, "energy_kj_per_mol": -2.0}
{"distance_angstrom": 7.53, "energy_kj_per_mol": -0.8}
{"distance_angstrom": 9.53, "energy_kj_per_mol": -0.2}

CN(C)C (trimethylamine) and S=C=S (carbon disulfide), N···S:

{"distance_angstrom": 2.74, "energy_kj_per_mol": -5.4}
{"distance_angstrom": 2.94, "energy_kj_per_mol": -10.7}
{"distance_angstrom": 3.14, "energy_kj_per_mol": -11.9}
{"distance_angstrom": 3.34, "energy_kj_per_mol": -11.2}
{"distance_angstrom": 3.54, "energy_kj_per_mol": -9.8}
{"distance_angstrom": 3.84, "energy_kj_per_mol": -7.5}
{"distance_angstrom": 4.14, "energy_kj_per_mol": -5.5}
{"distance_angstrom": 4.64, "energy_kj_per_mol": -3.3}
{"distance_angstrom": 5.14, "energy_kj_per_mol": -2.0}
{"distance_angstrom": 6.14, "energy_kj_per_mol": -0.7}
{"distance_angstrom": 7.14, "energy_kj_per_mol": -0.3}
{"distance_angstrom": 9.14, "energy_kj_per_mol": -0.1}